Calculated effects of one substituent (isolated molecules, 298.15 K, ±3 kJ/mol)

Bond dissociation enthalpy

| substituent | molecule | product | bond dissociation enthalpy (kJ/mol) |
| --- | --- | --- | --- |
| acetamido | CC(=O)NC(NC(=O)c1ccccc1)C(C)(C)C | CC(=O)NC(N[C]=O)C(C)(C)C + [c]1ccccc1 | 425.3 |
| chloro | CC(C)(C)C(Cl)NC(=O)c1ccccc1 | CC(C)(C)C(Cl)N[C]=O + [c]1ccccc1 | 427.9 |
| trifluoromethyl | CC(C)(C)C(NC(=O)c1ccccc1)C(F)(F)F | CC(C)(C)C(N[C]=O)C(F)(F)F + [c]1ccccc1 | 428.3 |
| ethynyl | C#CC(NC(=O)c1ccccc1)C(C)(C)C | C#CC(N[C]=O)C(C)(C)C + [c]1ccccc1 | 424.5 |
| H | CC(C)(C)CNC(=O)c1ccccc1 | CC(C)(C)CN[C]=O + [c]1ccccc1 | 422.5 |
| ethyl | CCC(NC(=O)c1ccccc1)C(C)(C)C | CCC(N[C]=O)C(C)(C)C + [c]1ccccc1 | 422.2 |
| formyl | CC(C)(C)C(C=O)NC(=O)c1ccccc1 | CC(C)(C)C(C=O)N[C]=O + [c]1ccccc1 | 427.8 |
| cyclopropyl | CC(C)(C)C(NC(=O)c1ccccc1)C1CC1 | CC(C)(C)C(N[C]=O)C1CC1 + [c]1ccccc1 | 422.8 |
| methoxy | COC(NC(=O)c1ccccc1)C(C)(C)C | COC(N[C]=O)C(C)(C)C + [c]1ccccc1 | 422.6 |
| carbamoyl | CC(C)(C)C(NC(=O)c1ccccc1)C(N)=O | CC(C)(C)C(N[C]=O)C(N)=O + [c]1ccccc1 | 427.6 |
| mercapto | CC(C)(C)C(S)NC(=O)c1ccccc1 | CC(C)(C)C(S)N[C]=O + [c]1ccccc1 | 424.8 |
| fluoro | CC(C)(C)C(F)NC(=O)c1ccccc1 | CC(C)(C)C(F)N[C]=O + [c]1ccccc1 | 425.5 |
| hydroxymethyl | CC(C)(C)C(CO)NC(=O)c1ccccc1 | CC(C)(C)C(CO)N[C]=O + [c]1ccccc1 | 425.0 |
| methylsulfonyl | CC(C)(C)C(NC(=O)c1ccccc1)S(C)(=O)=O | CC(C)(C)C(N[C]=O)S(C)(=O)=O + [c]1ccccc1 | 431.9 |
| hydroxy | CC(C)(C)C(O)NC(=O)c1ccccc1 | CC(C)(C)C(O)N[C]=O + [c]1ccccc1 | 430.3 |
| bromo | CC(C)(C)C(Br)NC(=O)c1ccccc1 | CC(C)(C)C(Br)N[C]=O + [c]1ccccc1 | 429.2 |
| aminomethyl | CC(C)(C)C(CN)NC(=O)c1ccccc1 | CC(C)(C)C(CN)N[C]=O + [c]1ccccc1 | 422.8 |
| methylthio | CSC(NC(=O)c1ccccc1)C(C)(C)C | CSC(N[C]=O)C(C)(C)C + [c]1ccccc1 | 424.3 |
| acetyl | CC(=O)C(NC(=O)c1ccccc1)C(C)(C)C | CC(=O)C(N[C]=O)C(C)(C)C + [c]1ccccc1 | 425.8 |
| cyano | CC(C)(C)C(C#N)NC(=O)c1ccccc1 | CC(C)(C)C(C#N)N[C]=O + [c]1ccccc1 | 428.3 |

| substituent | molecule | product | bond dissociation enthalpy (kJ/mol) |
| --- | --- | --- | --- |
| aminomethyl | CS(=O)(=O)c1cccc2ccc(CN)cc12 | CS(=O)(=O)c1[c]ccc2ccc(CN)cc12 + [H] | 479.8 |
| carboxy | CS(=O)(=O)c1cccc2ccc(C(=O)O)cc12 | CS(=O)(=O)c1[c]ccc2ccc(C(=O)O)cc12 + [H] | 480.9 |
| dimethylamino | CN(C)c1ccc2cccc(S(C)(=O)=O)c2c1 | CN(C)c1ccc2cc[c]c(S(C)(=O)=O)c2c1 + [H] | 478.6 |
| tert-butyl | CC(C)(C)c1ccc2cccc(S(C)(=O)=O)c2c1 | CC(C)(C)c1ccc2cc[c]c(S(C)(=O)=O)c2c1 + [H] | 479.6 |
| methylthio | CSc1ccc2cccc(S(C)(=O)=O)c2c1 | CSc1ccc2cc[c]c(S(C)(=O)=O)c2c1 + [H] | 479.6 |
| methyl | Cc1ccc2cccc(S(C)(=O)=O)c2c1 | Cc1ccc2cc[c]c(S(C)(=O)=O)c2c1 + [H] | 479.7 |
| H | 1-methylsulfonylnaphthalene, CS(=O)(=O)c1cccc2ccccc12 | CS(=O)(=O)c1[c]ccc2ccccc12 + [H] | 480.1 |
| amino | CS(=O)(=O)c1cccc2ccc(N)cc12 | CS(=O)(=O)c1[c]ccc2ccc(N)cc12 + [H] | 479.1 |
| hydroxymethyl | CS(=O)(=O)c1cccc2ccc(CO)cc12 | CS(=O)(=O)c1[c]ccc2ccc(CO)cc12 + [H] | 478.4 |
| methoxy | COc1ccc2cccc(S(C)(=O)=O)c2c1 | COc1ccc2cc[c]c(S(C)(=O)=O)c2c1 + [H] | 479.1 |
| mercapto | CS(=O)(=O)c1cccc2ccc(S)cc12 | CS(=O)(=O)c1[c]ccc2ccc(S)cc12 + [H] | 479.8 |
| trifluoromethyl | CS(=O)(=O)c1cccc2ccc(C(F)(F)F)cc12 | CS(=O)(=O)c1[c]ccc2ccc(C(F)(F)F)cc12 + [H] | 480.9 |
| ethyl | CCc1ccc2cccc(S(C)(=O)=O)c2c1 | CCc1ccc2cc[c]c(S(C)(=O)=O)c2c1 + [H] | 479.4 |
| chloro | CS(=O)(=O)c1cccc2ccc(Cl)cc12 | CS(=O)(=O)c1[c]ccc2ccc(Cl)cc12 + [H] | 480.4 |
| isopropyl | CC(C)c1ccc2cccc(S(C)(=O)=O)c2c1 | CC(C)c1ccc2cc[c]c(S(C)(=O)=O)c2c1 + [H] | 479.4 |
| bromo | CS(=O)(=O)c1cccc2ccc(Br)cc12 | CS(=O)(=O)c1[c]ccc2ccc(Br)cc12 + [H] | 480.4 |
| methoxycarbonyl | COC(=O)c1ccc2cccc(S(C)(=O)=O)c2c1 | COC(=O)c1ccc2cc[c]c(S(C)(=O)=O)c2c1 + [H] | 480.6 |
| acetamido | CC(=O)Nc1ccc2cccc(S(C)(=O)=O)c2c1 | CC(=O)Nc1ccc2cc[c]c(S(C)(=O)=O)c2c1 + [H] | 478.7 |
| cyclopropyl | CS(=O)(=O)c1cccc2ccc(C3CC3)cc12 | CS(=O)(=O)c1[c]ccc2ccc(C3CC3)cc12 + [H] | 479.6 |
| hydroxy | CS(=O)(=O)c1cccc2ccc(O)cc12 | CS(=O)(=O)c1[c]ccc2ccc(O)cc12 + [H] | 479.4 |

Proton affinity

| substituent | molecule | product | proton affinity (kJ/mol) |
| --- | --- | --- | --- |
| H | N=CCOc1ccccc1 | [NH2+]=CCOc1ccccc1 | 919.9 |
| tert-butyl | CC(C)(C)C(=N)COc1ccccc1 | CC(C)(C)C(=[NH2+])COc1ccccc1 | 966.2 |
| ethynyl | C#CC(=N)COc1ccccc1 | C#CC(=[NH2+])COc1ccccc1 | 929.7 |
| hydroxy | N=C(O)COc1ccccc1 | [NH2+]=C(O)COc1ccccc1 | 922.8 |
| methoxy | COC(=N)COc1ccccc1 | COC(=[NH2+])COc1ccccc1 | 937.4 |
| 4-aminophenyl | N=C(COc1ccccc1)c1ccc(N)cc1 | Nc1ccc(C(=[NH2+])COc2ccccc2)cc1 | 1004.3 |